**Bonds broken and formed, computed (gas phase, 298.15 K, bond dissociation enthalpies in kJ/mol, machine-learned potential, ±2 kJ/mol)**

CC(=O)C1CCCC1C=O + hydrogen bromide, Br → bromomethane, CBr + O=CC1CCCC1C=O: ΔH 52 kJ/mol
  broken: C-C in CC(=O)C1CCCC1C=O 357, Br-H in hydrogen bromide, Br 365
  formed: C-Br in bromomethane, CBr 294, C-H in O=CC1CCCC1C=O 376